**Bonds broken and formed, computed (gas phase, 298.15 K, bond dissociation enthalpies in kJ/mol, ±1.9 kJ/mol)**

NCSCC1CC1 + hydrogen chloride (Cl) → NC(Cl)SCC1CC1 + hydrogen ([H][H]): ΔH 49.4 kJ/mol
  broken: C-H in NCSCC1CC1 374.0, Cl-H in hydrogen chloride (Cl) 431.1
  formed: C-Cl in NC(Cl)SCC1CC1 320.3, H-H in hydrogen ([H][H]) 435.4